## Deprotonation enthalpies of COc1ccc(CC(O)(O)c2ccccc2)cc1, computed (isolated molecules, 298.15 K, ±3 kJ/mol)

ion formed: atom, deprotonation enthalpy (kJ/mol)
- COc1ccc(CC([O-])(O)c2ccccc2)cc1: O, 1480